# Computed bonds broken and formed (isolated molecules, 298.15 K, bond dissociation enthalpies in kcal/mol, ±0.5 kcal/mol)

CC(C)(C)CNCC(=O)O + O -> O=C(O)CO + CC(C)(C)CN; broken C-N in CC(C)(C)CNCC(=O)O 78.3, O-H in O 118.6; formed C-O in O=C(O)CO 90.6, N-H in CC(C)(C)CN 98.8; ΔH 196.9 - 189.4 = 7.5 kcal/mol

CC(=N)CCC#N + Br -> N#CCCBr + CC=N; broken C-C in CC(=N)CCC#N 90.3, Br-H in Br 87.2; formed C-Br in N#CCCBr 70.2, C-H in CC=N 94.9; ΔH 177.5 - 165.1 = 12.4 kcal/mol

C=CC(C=O)c1ccc(Cl)cc1 + Br -> Clc1ccc(Br)cc1 + C=CCC=O; broken C-C in C=CC(C=O)c1ccc(Cl)cc1 82.0, Br-H in Br 87.2; formed C-Br in Clc1ccc(Br)cc1 82.1, C-H in C=CCC=O 79.7; ΔH 169.2 - 161.8 = 7.4 kcal/mol